Geometry, computed (isolated molecules, Å, at the energy minimum)

25
C9H14O2
C -0.922 0.280 0.870
H 1.360 1.169 -2.049
H -4.153 0.465 2.065
H -2.868 -1.117 -0.269
C -3.446 0.359 1.258
H 0.330 0.788 2.511
H 2.744 0.030 -3.807
H -3.588 -1.852 1.250
O -1.014 0.726 -0.257
C -3.116 -1.006 0.776
H -1.935 -0.569 2.617
H 3.031 1.109 -1.553
C 1.731 -0.186 -0.500
H 3.267 -1.174 -2.624
O 1.559 -1.383 -0.413
H 1.337 1.736 0.368
C 2.459 -0.499 -2.900
H 1.584 -1.108 -3.113
C 2.165 0.480 -1.780
C -2.101 -0.241 1.602
H 2.473 0.728 1.258
C 0.408 0.214 1.585
H 0.580 -0.825 1.870
H -3.420 1.157 0.531
C 1.532 0.718 0.703

Structure: CCC(=O)CCC(=O)C1CC1

16
C4H4F3N3O2
N -1.105 -1.759 -0.983
H -2.246 -1.928 -3.012
C -1.490 -0.761 -1.759
O -2.140 -0.976 -2.917
H -0.273 1.940 0.858
H -0.115 -1.689 0.812
F 3.429 0.736 1.526
N -0.514 -1.149 0.067
F 1.853 -0.640 2.044
N 0.054 0.987 0.953
F 1.876 1.327 2.896
O 1.483 1.113 0.706
C -0.505 0.192 -0.062
C 2.142 0.638 1.794
C -1.138 0.501 -1.247
H -1.313 1.469 -1.676

Structure: Oc1cc(NOC(F)(F)F)[nH]n1